Electron affinities of radicals, computed (isolated molecules, 298.15 K, ±1.8 kJ/mol)

{"radical": "O=C[CH]CC(F)Cl", "anion": "O=C[CH-]CC(F)Cl", "electron_affinity_kj_per_mol": 223}
{"radical": "O=[N+]([O-])CNC[S]", "anion": "O=[N+]([O-])CNC[S-]", "electron_affinity_kj_per_mol": 249}
{"radical": "O=C(O)C1C[CH]C1=O", "anion": "O=C(O)C1C[CH-]C1=O", "electron_affinity_kj_per_mol": 260}
{"radical": "O=C(O)[C]1CCC1=O", "anion": "O=C(O)[C-]1CCC1=O", "electron_affinity_kj_per_mol": 300}
{"radical": "[C]#CCCCN=[N+]=[N-]", "anion": "[C-]#CCCCN=[N+]=[N-]", "electron_affinity_kj_per_mol": 302}
{"radical": "C#CC(=O)[CH]C=O", "anion": "C#CC(=O)[CH-]C=O", "electron_affinity_kj_per_mol": 307}
{"radical": "[C]#CC1CSCS1", "anion": "[C-]#CC1CSCS1", "electron_affinity_kj_per_mol": 326}
{"radical": "[O]C(=O)c1cocc1F", "anion": "O=C([O-])c1cocc1F", "electron_affinity_kj_per_mol": 364}
{"radical": "[O]C(=O)C1CCC1=O", "anion": "O=C([O-])C1CCC1=O", "electron_affinity_kj_per_mol": 369}
{"radical": "[C]#CC(=O)CC=O", "anion": "[C-]#CC(=O)CC=O", "electron_affinity_kj_per_mol": 390}
{"radical": "O=C[N]C(=O)O", "anion": "O=C[N-]C(=O)O", "electron_affinity_kj_per_mol": 406}
{"radical": "[O]C(=O)NC=O", "anion": "O=CNC(=O)[O-]", "electron_affinity_kj_per_mol": 412}